# Calculated electron affinities of radicals (gas phase, 298.15 K, ±0.5 kcal/mol)

| radical | anion | electron affinity (kcal/mol) |
| --- | --- | --- |
| Cc1nccc(C([NH])=O)n1 | Cc1nccc(C([NH-])=O)n1 | 74.0 |
| COC(=O)c1ccc2ccc(C([NH])=O)nc2c1 | COC(=O)c1ccc2ccc(C([NH-])=O)nc2c1 | 73.6 |
| CC(C)C1CCC[C](S(C)(=O)=O)O1 | CC(C)C1CCC[C-](S(C)(=O)=O)O1 | 37.1 |
| [CH2]S(=O)(=O)C1CCCC(C(C)C)O1 | [CH2-]S(=O)(=O)C1CCCC(C(C)C)O1 | 52.2 |
| Cc1cc([N]C(N)[N+](=O)[O-])c2nnc3nccnc3c2c1 | Cc1cc([N-]C(N)[N+](=O)[O-])c2nnc3nccnc3c2c1 | 72.7 |
| [CH2]C(=O)Nc1cccc(O)n1 | [CH2-]C(=O)Nc1cccc(O)n1 | 48.4 |
| CC(=O)[N]c1cccc(O)n1 | CC(=O)[N-]c1cccc(O)n1 | 65.7 |
| CC(=O)Nc1cccc([O])n1 | CC(=O)Nc1cccc([O-])n1 | 66.2 |